## Enthalpies of homolysis (computed, isolated molecules, 298.15 K, some bonds left out, ±2 kJ/mol)

### C=CC([SiH3])OC=CBr

{"bond": "C-H", "radicals_formed": "[CH]=CC([SiH3])OC=CBr + [H] (hydrogen atom)", "enthalpy_of_homolysis_kj_per_mol": 468}
{"bond": "C-H", "radicals_formed": "C=CC([SiH3])OC=[C]Br + [H] (hydrogen atom)", "enthalpy_of_homolysis_kj_per_mol": 464}
{"bond": "C-H", "radicals_formed": "C=[C]C([SiH3])OC=CBr + [H] (hydrogen atom)", "enthalpy_of_homolysis_kj_per_mol": 455}
{"bond": "C-H", "radicals_formed": "C=CC([SiH3])O[C]=CBr + [H] (hydrogen atom)", "enthalpy_of_homolysis_kj_per_mol": 450}
{"bond": "C-C", "radicals_formed": "[CH]=C (vinyl radical) + [SiH3][CH]OC=CBr", "enthalpy_of_homolysis_kj_per_mol": 390}
{"bond": "Si-H", "radicals_formed": "C=CC([SiH2])OC=CBr + [H] (hydrogen atom)", "enthalpy_of_homolysis_kj_per_mol": 387}
{"bond": "C-O", "radicals_formed": "C=CC([O])[SiH3] + [CH]=CBr", "enthalpy_of_homolysis_kj_per_mol": 370}
{"bond": "C-H", "radicals_formed": "C=C[C]([SiH3])OC=CBr + [H] (hydrogen atom)", "enthalpy_of_homolysis_kj_per_mol": 340}
{"bond": "C-Br", "radicals_formed": "[CH]=COC([SiH3])C=C + [Br] (bromine atom)", "enthalpy_of_homolysis_kj_per_mol": 337}
{"bond": "C-Si", "radicals_formed": "C=C[CH]OC=CBr + [SiH3]", "enthalpy_of_homolysis_kj_per_mol": 279}
{"bond": "C-O", "radicals_formed": "C=C[CH][SiH3] + [O]C=CBr", "enthalpy_of_homolysis_kj_per_mol": 178}

### C=CC(OC(C)=N)C(C)=O

{"bond": "C-H", "radicals_formed": "[CH]=CC(OC(C)=N)C(C)=O + [H] (hydrogen atom)", "enthalpy_of_homolysis_kj_per_mol": 468}
{"bond": "C-H", "radicals_formed": "C=[C]C(OC(C)=N)C(C)=O + [H] (hydrogen atom)", "enthalpy_of_homolysis_kj_per_mol": 459}
{"bond": "N-H", "radicals_formed": "C=CC(OC(C)=[N])C(C)=O + [H] (hydrogen atom)", "enthalpy_of_homolysis_kj_per_mol": 416}
{"bond": "C-O", "radicals_formed": "C=CC([O])C(C)=O + C[C]=N", "enthalpy_of_homolysis_kj_per_mol": 407}
{"bond": "C-H", "radicals_formed": "[CH2]C(=O)C(C=C)OC(C)=N + [H] (hydrogen atom)", "enthalpy_of_homolysis_kj_per_mol": 407}
{"bond": "C-H", "radicals_formed": "[CH2]C(=N)OC(C=C)C(C)=O + [H] (hydrogen atom)", "enthalpy_of_homolysis_kj_per_mol": 404}
{"bond": "C-C", "radicals_formed": "C=CC(O[C]=N)C(C)=O + [CH3] (methyl radical)", "enthalpy_of_homolysis_kj_per_mol": 403}
{"bond": "C-C", "radicals_formed": "[CH]=C (vinyl radical) + CC(=N)O[CH]C(C)=O", "enthalpy_of_homolysis_kj_per_mol": 382}
{"bond": "C-C", "radicals_formed": "C=CC([C]=O)OC(C)=N + [CH3] (methyl radical)", "enthalpy_of_homolysis_kj_per_mol": 358}
{"bond": "C-H", "radicals_formed": "C=C[C](OC(C)=N)C(C)=O + [H] (hydrogen atom)", "enthalpy_of_homolysis_kj_per_mol": 338}
{"bond": "C-C", "radicals_formed": "C=C[CH]OC(C)=N + C[C]=O (acetyl radical)", "enthalpy_of_homolysis_kj_per_mol": 280}
{"bond": "C-O", "radicals_formed": "C=C[CH]C(C)=O + CC(=N)[O]", "enthalpy_of_homolysis_kj_per_mol": 254}

### CC(=O)Nc1cc2ccccc2[nH]1

{"bond": "C-H", "radicals_formed": "CC(=O)Nc1[c]c2ccccc2[nH]1 + [H] (hydrogen atom)", "enthalpy_of_homolysis_kj_per_mol": 504}
{"bond": "C-N", "radicals_formed": "CC([NH])=O + [c]1cc2ccccc2[nH]1", "enthalpy_of_homolysis_kj_per_mol": 499}
{"bond": "C-H", "radicals_formed": "CC(=O)Nc1cc2ccc[c]c2[nH]1 + [H] (hydrogen atom)", "enthalpy_of_homolysis_kj_per_mol": 476}
{"bond": "C-H", "radicals_formed": "CC(=O)Nc1cc2cc[c]cc2[nH]1 + [H] (hydrogen atom)", "enthalpy_of_homolysis_kj_per_mol": 473}
{"bond": "C-H", "radicals_formed": "CC(=O)Nc1cc2[c]cccc2[nH]1 + [H] (hydrogen atom)", "enthalpy_of_homolysis_kj_per_mol": 473}
{"bond": "C-H", "radicals_formed": "CC(=O)Nc1cc2c[c]ccc2[nH]1 + [H] (hydrogen atom)", "enthalpy_of_homolysis_kj_per_mol": 472}
{"bond": "C-H", "radicals_formed": "[CH2]C(=O)Nc1cc2ccccc2[nH]1 + [H] (hydrogen atom)", "enthalpy_of_homolysis_kj_per_mol": 408}
{"bond": "C-C", "radicals_formed": "[CH3] (methyl radical) + O=[C]Nc1cc2ccccc2[nH]1", "enthalpy_of_homolysis_kj_per_mol": 379}
{"bond": "N-H", "radicals_formed": "CC(=O)NC1=Cc2ccccc2[N]1 + [H] (hydrogen atom)", "enthalpy_of_homolysis_kj_per_mol": 367}
{"bond": "N-H", "radicals_formed": "CC(=O)[N]c1cc2ccccc2[nH]1 + [H] (hydrogen atom)", "enthalpy_of_homolysis_kj_per_mol": 351}
{"bond": "C-N", "radicals_formed": "C[C]=O (acetyl radical) + [NH]c1cc2ccccc2[nH]1", "enthalpy_of_homolysis_kj_per_mol": 316}

### N=C(CC(F)(F)F)C(F)(F)F

{"bond": "C-F", "radicals_formed": "N=C(C[C](F)F)C(F)(F)F + [F] (fluorine atom)", "enthalpy_of_homolysis_kj_per_mol": 527}
{"bond": "C-F", "radicals_formed": "N=C(CC(F)(F)F)[C](F)F + [F] (fluorine atom)", "enthalpy_of_homolysis_kj_per_mol": 484}
{"bond": "C-H", "radicals_formed": "N=C([CH]C(F)(F)F)C(F)(F)F + [H] (hydrogen atom)", "enthalpy_of_homolysis_kj_per_mol": 401}
{"bond": "N-H", "radicals_formed": "[N]=C(CC(F)(F)F)C(F)(F)F + [H] (hydrogen atom)", "enthalpy_of_homolysis_kj_per_mol": 396}
{"bond": "C-C", "radicals_formed": "N=[C]C(F)(F)F + [CH2]C(F)(F)F", "enthalpy_of_homolysis_kj_per_mol": 381}
{"bond": "C-C", "radicals_formed": "N=[C]CC(F)(F)F + F[C](F)F", "enthalpy_of_homolysis_kj_per_mol": 379}
{"bond": "C-C", "radicals_formed": "[CH2]C(=N)C(F)(F)F + F[C](F)F", "enthalpy_of_homolysis_kj_per_mol": 363}

### CCCCC(C)CO

{"bond": "O-H", "radicals_formed": "CCCCC(C)C[O] + [H] (hydrogen atom)", "enthalpy_of_homolysis_kj_per_mol": 437}
{"bond": "C-H", "radicals_formed": "[CH2]C(CO)CCCC + [H] (hydrogen atom)", "enthalpy_of_homolysis_kj_per_mol": 424}
{"bond": "C-H", "radicals_formed": "[CH2]CCCC(C)CO + [H] (hydrogen atom)", "enthalpy_of_homolysis_kj_per_mol": 424}
{"bond": "C-H", "radicals_formed": "CCC[CH]C(C)CO + [H] (hydrogen atom)", "enthalpy_of_homolysis_kj_per_mol": 414}
{"bond": "C-H", "radicals_formed": "C[CH]CCC(C)CO + [H] (hydrogen atom)", "enthalpy_of_homolysis_kj_per_mol": 413}
{"bond": "C-H", "radicals_formed": "CC[CH]CC(C)CO + [H] (hydrogen atom)", "enthalpy_of_homolysis_kj_per_mol": 413}
{"bond": "C-H", "radicals_formed": "CCCC[C](C)CO + [H] (hydrogen atom)", "enthalpy_of_homolysis_kj_per_mol": 406}
{"bond": "C-H", "radicals_formed": "CCCCC(C)[CH]O + [H] (hydrogen atom)", "enthalpy_of_homolysis_kj_per_mol": 398}
{"bond": "C-O", "radicals_formed": "[CH2]C(C)CCCC + [OH] (hydroxyl radical)", "enthalpy_of_homolysis_kj_per_mol": 394}
{"bond": "C-C", "radicals_formed": "[CH3] (methyl radical) + [CH2]CCC(C)CO", "enthalpy_of_homolysis_kj_per_mol": 374}
{"bond": "C-C", "radicals_formed": "CCCC[CH]CO + [CH3] (methyl radical)", "enthalpy_of_homolysis_kj_per_mol": 373}
{"bond": "C-C", "radicals_formed": "[CH2]C (ethyl radical) + [CH2]CC(C)CO", "enthalpy_of_homolysis_kj_per_mol": 369}
{"bond": "C-C", "radicals_formed": "[CH2]CC + [CH2]C(C)CO", "enthalpy_of_homolysis_kj_per_mol": 369}
{"bond": "C-C", "radicals_formed": "[CH2]CCC + C[CH]CO", "enthalpy_of_homolysis_kj_per_mol": 366}
{"bond": "C-C", "radicals_formed": "C[CH]CCCC + [CH2]O", "enthalpy_of_homolysis_kj_per_mol": 354}

### C#Cc1cccnc1C#C

{"bond": "C-C", "radicals_formed": "[C]#C + C#Cc1[c]cccn1", "enthalpy_of_homolysis_kj_per_mol": 585}
{"bond": "C-C", "radicals_formed": "C#Cc1[c]nccc1 + [C]#C", "enthalpy_of_homolysis_kj_per_mol": 558}
{"bond": "C-H", "radicals_formed": "[C]#Cc1ncccc1C#C + [H] (hydrogen atom)", "enthalpy_of_homolysis_kj_per_mol": 556}
{"bond": "C-H", "radicals_formed": "[C]#Cc1cccnc1C#C + [H] (hydrogen atom)", "enthalpy_of_homolysis_kj_per_mol": 551}
{"bond": "C-H", "radicals_formed": "C#Cc1c[c]cnc1C#C + [H] (hydrogen atom)", "enthalpy_of_homolysis_kj_per_mol": 476}
{"bond": "C-H", "radicals_formed": "C#Cc1[c]ccnc1C#C + [H] (hydrogen atom)", "enthalpy_of_homolysis_kj_per_mol": 475}
{"bond": "C-H", "radicals_formed": "C#Cc1cc[c]nc1C#C + [H] (hydrogen atom)", "enthalpy_of_homolysis_kj_per_mol": 450}

### C1CC2CCSC2CN1

{"bond": "C-H", "radicals_formed": "[CH]1CSC2CNCCC12 + [H] (hydrogen atom)", "enthalpy_of_homolysis_kj_per_mol": 415}
{"bond": "C-H", "radicals_formed": "[CH]1CNCC2SCCC12 + [H] (hydrogen atom)", "enthalpy_of_homolysis_kj_per_mol": 413}
{"bond": "C-H", "radicals_formed": "C1C[C]2CCSC2CN1 + [H] (hydrogen atom)", "enthalpy_of_homolysis_kj_per_mol": 406}
{"bond": "N-H", "radicals_formed": "C1CC2CCSC2C[N]1 + [H] (hydrogen atom)", "enthalpy_of_homolysis_kj_per_mol": 403}
{"bond": "C-H", "radicals_formed": "[CH]1NCCC2CCSC12 + [H] (hydrogen atom)", "enthalpy_of_homolysis_kj_per_mol": 396}
{"bond": "C-H", "radicals_formed": "[CH]1CC2CCSC2CN1 + [H] (hydrogen atom)", "enthalpy_of_homolysis_kj_per_mol": 388}
{"bond": "C-H", "radicals_formed": "[CH]1CC2CCNCC2S1 + [H] (hydrogen atom)", "enthalpy_of_homolysis_kj_per_mol": 386}
{"bond": "C-H", "radicals_formed": "C1CC2CCS[C]2CN1 + [H] (hydrogen atom)", "enthalpy_of_homolysis_kj_per_mol": 383}

### N#CCCC(=O)ON=CB(O)O

{"bond": "B-O", "radicals_formed": "N#CCCC(=O)ON=C[B]O + [OH] (hydroxyl radical)", "enthalpy_of_homolysis_kj_per_mol": 630}
{"bond": "C-C", "radicals_formed": "[C]#N + [CH2]CC(=O)ON=CB(O)O", "enthalpy_of_homolysis_kj_per_mol": 500}
{"bond": "O-H", "radicals_formed": "N#CCCC(=O)ON=CB([O])O + [H] (hydrogen atom)", "enthalpy_of_homolysis_kj_per_mol": 494}
{"bond": "C-B", "radicals_formed": "[CH]=NOC(=O)CCC#N + O[B]O", "enthalpy_of_homolysis_kj_per_mol": 468}
{"bond": "C-H", "radicals_formed": "N#CC[CH]C(=O)ON=CB(O)O + [H] (hydrogen atom)", "enthalpy_of_homolysis_kj_per_mol": 399}
{"bond": "C-H", "radicals_formed": "N#C[CH]CC(=O)ON=CB(O)O + [H] (hydrogen atom)", "enthalpy_of_homolysis_kj_per_mol": 384}
{"bond": "C-C", "radicals_formed": "[CH2]CC#N + O=[C]ON=CB(O)O", "enthalpy_of_homolysis_kj_per_mol": 384}
{"bond": "C-C", "radicals_formed": "[CH2]C#N + [CH2]C(=O)ON=CB(O)O", "enthalpy_of_homolysis_kj_per_mol": 327}
{"bond": "C-O", "radicals_formed": "N#CCC[C]=O + [O]N=CB(O)O", "enthalpy_of_homolysis_kj_per_mol": 292}
{"bond": "N-O", "radicals_formed": "N#CCCC([O])=O + [N]=CB(O)O", "enthalpy_of_homolysis_kj_per_mol": 216}